# Bond dissociation enthalpies (calculated, gas phase, 298.15 K, ±3 kJ/mol)

## CC(=O)Nc1cccc(C(=O)OCOC(C)=O)c1

bond	radicals formed	bond dissociation enthalpy (kJ/mol)
C-N	acetyl radical, C[C]=O + CC(=O)OCOC(=O)c1cccc([NH])c1	351.2
C-C	methyl radical, [CH3] + CC(=O)OCOC(=O)c1cccc(N[C]=O)c1	369.3
C-O	[CH2]OC(=O)c1cccc(NC(C)=O)c1 + CC([O])=O	374.6
C-O	CC(=O)Nc1cccc(C([O])=O)c1 + [CH2]OC(C)=O	378.0
C-C	CC(=O)Nc1cccc(C(=O)OCO[C]=O)c1 + methyl radical, [CH3]	399.4
C-O	CC(=O)Nc1cccc(C(=O)OC[O])c1 + acetyl radical, C[C]=O	404.6
C-O	CC(=O)Nc1cccc([C]=O)c1 + CC(=O)OC[O]	406.8
N-H	CC(=O)[N]c1cccc(C(=O)OCOC(C)=O)c1 + hydrogen atom, [H]	408.8
C-H	[CH2]C(=O)Nc1cccc(C(=O)OCOC(C)=O)c1 + hydrogen atom, [H]	409.9
C-H	[CH2]C(=O)OCOC(=O)c1cccc(NC(C)=O)c1 + hydrogen atom, [H]	412.2
C-H	CC(=O)Nc1cccc(C(=O)O[CH]OC(C)=O)c1 + hydrogen atom, [H]	422.6
C-C	CC(=O)Nc1c[c]ccc1 + CC(=O)OCO[C]=O	453.5
C-N	CC([NH])=O + CC(=O)OCOC(=O)c1c[c]ccc1	461.4
C-H	CC(=O)Nc1c[c]cc(C(=O)OCOC(C)=O)c1 + hydrogen atom, [H]	472.6
C-H	CC(=O)Nc1[c]ccc(C(=O)OCOC(C)=O)c1 + hydrogen atom, [H]	474.4
C-H	CC(=O)Nc1[c]c(C(=O)OCOC(C)=O)ccc1 + hydrogen atom, [H]	478.3
C-H	CC(=O)Nc1cc[c]c(C(=O)OCOC(C)=O)c1 + hydrogen atom, [H]	480.5

## CC(=O)Nc1cccc(C(=O)OCS(C)(=O)=O)c1

bond	radicals formed	bond dissociation enthalpy (kJ/mol)
C-S	[CH2]OC(=O)c1cccc(NC(C)=O)c1 + C[S](=O)=O	279.7
C-S	CC(=O)Nc1cccc(C(=O)OC[S](=O)=O)c1 + methyl radical, [CH3]	300.5
C-N	acetyl radical, C[C]=O + CS(=O)(=O)COC(=O)c1cccc([NH])c1	352.4
C-O	CC(=O)Nc1cccc(C([O])=O)c1 + [CH2]S(C)(=O)=O	367.5
C-C	methyl radical, [CH3] + CS(=O)(=O)COC(=O)c1cccc(N[C]=O)c1	370.1
N-H	CC(=O)[N]c1cccc(C(=O)OCS(C)(=O)=O)c1 + hydrogen atom, [H]	408.9
C-H	[CH2]C(=O)Nc1cccc(C(=O)OCS(C)(=O)=O)c1 + hydrogen atom, [H]	409.1
C-H	CC(=O)Nc1cccc(C(=O)O[CH]S(C)(=O)=O)c1 + hydrogen atom, [H]	412.5
C-O	CC(=O)Nc1cccc([C]=O)c1 + CS(=O)(=O)C[O]	420.1
C-H	[CH2]S(=O)(=O)COC(=O)c1cccc(NC(C)=O)c1 + hydrogen atom, [H]	438.6
C-C	CC(=O)Nc1c[c]ccc1 + CS(=O)(=O)CO[C]=O	458.7
C-N	CC([NH])=O + CS(=O)(=O)COC(=O)c1c[c]ccc1	461.5
C-H	CC(=O)Nc1[c]c(C(=O)OCS(C)(=O)=O)ccc1 + hydrogen atom, [H]	472.5
C-H	CC(=O)Nc1c[c]cc(C(=O)OCS(C)(=O)=O)c1 + hydrogen atom, [H]	472.5
C-H	CC(=O)Nc1[c]ccc(C(=O)OCS(C)(=O)=O)c1 + hydrogen atom, [H]	473.8
C-H	CC(=O)Nc1cc[c]c(C(=O)OCS(C)(=O)=O)c1 + hydrogen atom, [H]	480.7